Bonds broken and formed (computed, isolated molecules, 298.15 K, bond dissociation enthalpies in kJ/mol, ±2 kJ/mol)

O=CCc1ccccc1 + chlorine, ClCl -> chloromethylbenzene, ClCc1ccccc1 + O=CCl: ΔH -108 kJ/mol
  broken: C-C in O=CCc1ccccc1 297, Cl-Cl in chlorine, ClCl 242
  formed: C-Cl in chloromethylbenzene, ClCc1ccccc1 300, C-Cl in O=CCl 347

OB(O)C(F)c1ccccc1 + chloromethane, CCl -> toluene, Cc1ccccc1 + OB(O)C(F)Cl: ΔH 0 kJ/mol
  broken: C-C in OB(O)C(F)c1ccccc1 400, C-Cl in chloromethane, CCl 350
  formed: C-C in toluene, Cc1ccccc1 431, C-Cl in OB(O)C(F)Cl 319